Electron affinities of radicals (computed, isolated molecules, 298.15 K, from a machine-learned potential, ±1.8 kJ/mol)

radical,anion,electron affinity (kJ/mol)
CN=Cc1ccc([NH])cc1,CN=Cc1ccc([NH-])cc1,196
[CH2]S(=O)C=NC,[CH2-]S(=O)C=NC,199
[CH2]C(=O)OC=NC,[CH2-]C(=O)OC=NC,231